# Calculated tautomeric equilibria (isolated molecules, 298.15 K, ±0.02 eV)

| tautomer A | tautomer B | ΔH (A to B) (eV) | ΔG (A to B) (eV) |
| --- | --- | --- | --- |
| C=C1CC(=S)NC(C(C)(C)C)=N1 | Cc1cc(S)nc(C(C)(C)C)n1 | -0.698 | -0.730 |
| CC1=NC(C(C)(C)C)=NC(=S)C1 | Cc1cc(S)nc(C(C)(C)C)n1 | -1.002 | -1.010 |
| Cc1cc(=S)nc(C(C)(C)C)[nH]1 | Cc1cc(S)nc(C(C)(C)C)n1 | -0.431 | -0.444 |
| C=C1CC(S)=NC(C(C)(C)C)=N1 | Cc1cc(S)nc(C(C)(C)C)n1 | -1.101 | -1.123 |
| CC1=NC(C=O)=CC(=Cc2ccccc2)N1 | Cc1nc(C=O)cc(Cc2ccccc2)n1 | -0.486 | -0.496 |
| CC1=NC(=Cc2ccccc2)C=C(C=O)N1 | Cc1nc(C=O)cc(Cc2ccccc2)n1 | -0.377 | -0.390 |
| C=C1N=C(C=O)C=C(Cc2ccccc2)N1 | Cc1nc(C=O)cc(Cc2ccccc2)n1 | -0.941 | -0.962 |
| C=C1N=C(Cc2ccccc2)C=C(C=O)N1 | Cc1nc(C=O)cc(Cc2ccccc2)n1 | -0.903 | -0.928 |
| C=C1N=C(C(=N)O)C=C(CO)N1 | Cc1nc(CO)cc(C(N)=O)n1 | -1.510 | -1.555 |
| C=C1N=C(CO)C=C(C(N)=O)N1 | Cc1nc(CO)cc(C(N)=O)n1 | -1.050 | -1.064 |
| C=C1N=C(CO)C=C(C(=N)O)N1 | Cc1nc(CO)cc(C(N)=O)n1 | -1.630 | -1.674 |
| C=C1N=C(C(N)=O)C=C(CO)N1 | Cc1nc(CO)cc(C(N)=O)n1 | -1.051 | -1.066 |
| C=C1N=C(C(C)(C)C)C=C(N(C)C)N1 | Cc1nc(N(C)C)cc(C(C)(C)C)n1 | -1.286 | -1.326 |
| C=C1N=C(N(C)C)C=C(C(C)(C)C)N1 | Cc1nc(N(C)C)cc(C(C)(C)C)n1 | -1.071 | -1.090 |